Electron affinities of radicals (computed, isolated molecules, 298.15 K, ±0.5 kcal/mol):

radical: anion; electron affinity (kcal/mol)
C#C[C]1CC(S)OC1=O: C#C[C-]1CC(S)OC1=O; 53.2
C#CC1CC([S])OC1=O: C#CC1CC([S-])OC1=O; 69.2
[C]#CC1CC(S)OC1=O: [C-]#CC1CC(S)OC1=O; 85.2